**Conformers, computed (isolated molecules, atoms numbered as in the SMILES, hydrogens last, from a machine-learned potential, ±0.1 kcal/mol)**

FC(F)(F)O[C@@H]1CCC=C1Cl

conformer	shape	energy above the lowest (kcal/mol)
1	F1-C2-O5-C6 56°; C2-O5-C6-C7 -101°	0.00
2	F1-C2-O5-C6 57°; C2-O5-C6-C7 -93°	0.30
3	F1-C2-O5-C6 160°; C2-O5-C6-C7 -173°	2.00
4	F1-C2-O5-C6 -169°; C2-O5-C6-C7 70°	2.09
5	F1-C2-O5-C6 160°; C2-O5-C6-C7 49°	3.33

N[C@@H]1CCCC[C@@H]1/C=C/c1ccccc1

conformer	shape	energy above the lowest (kcal/mol)
1	H16-N1-C2-C3 179°; C6-C7-C8-C9 -9°; C8-C9-C10-C11 -173°; N1 on C2 axial; C8 on C7 equatorial	0.00
2	H16-N1-C2-C3 -169°; C6-C7-C8-C9 129°; C8-C9-C10-C11 -165°; N1 on C2 axial; C8 on C7 equatorial	0.31
3	H16-N1-C2-C3 -54°; C6-C7-C8-C9 135°; C8-C9-C10-C11 -161°; N1 on C2 equatorial; C8 on C7 axial	0.41
4	H16-N1-C2-C3 -66°; C6-C7-C8-C9 113°; C8-C9-C10-C11 168°; N1 on C2 axial; C8 on C7 equatorial	1.02
5	H16-N1-C2-C3 -173°; C6-C7-C8-C9 18°; C8-C9-C10-C11 -171°; N1 on C2 equatorial; C8 on C7 axial	1.32